# Calculated conformers (gas phase, atoms numbered as in the SMILES, hydrogens last, ±0.4 kJ/mol)

## COC(=O)/C=C/C=C\C=C\Cc1ccccc1

| conformer | shape | relative energy (kJ/mol) |
| --- | --- | --- |
| 1 | C1-O2-C3-O4 0°; O2-C3-C5-C6 179°; C5-C6-C7-C8 179°; C7-C8-C9-C10 -179°; C9-C10-C11-C12 120° | 0.0 |
| 2 | C1-O2-C3-O4 0°; O2-C3-C5-C6 180°; C5-C6-C7-C8 180°; C7-C8-C9-C10 -179°; C9-C10-C11-C12 121° | 0.4 |
| 3 | C1-O2-C3-O4 0°; O2-C3-C5-C6 0°; C5-C6-C7-C8 -180°; C7-C8-C9-C10 179°; C9-C10-C11-C12 -1° | 1.0 |
| 4 | C1-O2-C3-O4 0°; O2-C3-C5-C6 -1°; C5-C6-C7-C8 179°; C7-C8-C9-C10 -180°; C9-C10-C11-C12 121° | 3.5 |

## COC(=O)/C=C/C=C\C=C/F

| conformer | shape | relative energy (kJ/mol) |
| --- | --- | --- |
| 1 | C1-O2-C3-O4 0°; O2-C3-C5-C6 180°; C5-C6-C7-C8 180°; C7-C8-C9-C10 180° | 0.0 |
| 2 | C1-O2-C3-O4 0°; O2-C3-C5-C6 0°; C5-C6-C7-C8 180°; C7-C8-C9-C10 -180° | 3.3 |
| 3 | C1-O2-C3-O4 0°; O2-C3-C5-C6 -178°; C5-C6-C7-C8 39°; C7-C8-C9-C10 -174° | 14.1 |
| 4 | C1-O2-C3-O4 0°; O2-C3-C5-C6 -180°; C5-C6-C7-C8 -177°; C7-C8-C9-C10 48° | 15.6 |
| 5 | C1-O2-C3-O4 1°; O2-C3-C5-C6 3°; C5-C6-C7-C8 -176°; C7-C8-C9-C10 47° | 17.7 |